# Conformers of CCO[C@H]1C[C@@](N)(Br)[C@@H](C(F)F)CN1 (calculated, isolated molecules, atoms numbered as in the SMILES, hydrogens last, from a machine-learned potential, ±0.1 kcal/mol)

conformer	shape	energy above the lowest (kcal/mol)
1	C1-C2-O3-C4 167°; C2-O3-C4-C5 -71°; C5-C6-N7-H23 53°; C6-C9-C10-F11 177°; O3 on C4 equatorial; N7 on C6 axial; Br8 on C6 equatorial; C10 on C9 axial	0.00
2	C1-C2-O3-C4 -163°; C2-O3-C4-C5 -55°; C5-C6-N7-H23 55°; C6-C9-C10-F11 -90°; O3 on C4 equatorial; N7 on C6 axial; Br8 on C6 equatorial; C10 on C9 axial	0.16
3	C1-C2-O3-C4 -179°; C2-O3-C4-C5 85°; C5-C6-N7-H23 54°; C6-C9-C10-F11 178°; O3 on C4 equatorial; N7 on C6 axial; Br8 on C6 equatorial; C10 on C9 axial	0.51
4	C1-C2-O3-C4 84°; C2-O3-C4-C5 91°; C5-C6-N7-H23 54°; C6-C9-C10-F11 178°; O3 on C4 equatorial; N7 on C6 axial; Br8 on C6 equatorial; C10 on C9 axial	1.59
5	C1-C2-O3-C4 -79°; C2-O3-C4-C5 129°; C5-C6-N7-H23 56°; C6-C9-C10-F11 -90°; O3 on C4 equatorial; N7 on C6 axial; Br8 on C6 equatorial; C10 on C9 axial	1.63